## Enthalpies of homolysis, computed (isolated molecules, 298.15 K, some bonds left out, machine-learned potential, ±0.5 kcal/mol)

### CN(C)COC(=O)NCC(F)(F)F

bond: radicals formed, enthalpy of homolysis (kcal/mol)
C-N: [CH3] (methyl radical) + C[N]COC(=O)NCC(F)(F)F, 82.6
C-N: C[N]C + [CH2]OC(=O)NCC(F)(F)F, 84.5
C-O: [CH2]N(C)C + [O]C(=O)NCC(F)(F)F, 87.5
C-O: CN(C)C[O] + O=[C]NCC(F)(F)F, 101.0
C-N: CN(C)CO[C]=O + [NH]CC(F)(F)F, 100.8
C-N: CN(C)COC([NH])=O + [CH2]C(F)(F)F, 97.1
C-C: [CH2]NC(=O)OCN(C)C + F[C](F)F, 94.0
C-F: CN(C)COC(=O)NC[C](F)F + [F] (fluorine atom), 127.9
C-H: [CH2]N(C)COC(=O)NCC(F)(F)F + [H] (hydrogen atom), 93.7
C-H: CN(C)[CH]OC(=O)NCC(F)(F)F + [H] (hydrogen atom), 97.2
N-H: CN(C)COC(=O)[N]CC(F)(F)F + [H] (hydrogen atom), 109.7
C-H: CN(C)COC(=O)N[CH]C(F)(F)F + [H] (hydrogen atom), 95.4

### OCc1ccc2c(F)c[nH]c2c1

C-O: [OH] (hydroxyl radical) + [CH2]c1ccc2c(F)c[nH]c2c1, 80.4
C-C: [CH2]O + Fc1c[nH]c2c[c]ccc12, 99.3
C-F: OCc1ccc2[c]c[nH]c2c1 + [F] (fluorine atom), 127.2
O-H: [O]Cc1ccc2c(F)c[nH]c2c1 + [H] (hydrogen atom), 104.2
C-H: O[CH]c1ccc2c(F)c[nH]c2c1 + [H] (hydrogen atom), 82.2
C-H: OCc1[c]cc2c(F)c[nH]c2c1 + [H] (hydrogen atom), 113.3
C-H: OCc1c[c]c2c(F)c[nH]c2c1 + [H] (hydrogen atom), 113.6
C-H: OCc1ccc2c(F)[c][nH]c2c1 + [H] (hydrogen atom), 120.6
N-H: OCc1ccc2c(c1)[N]C=C2F + [H] (hydrogen atom), 87.8
C-H: OCc1[c]c2[nH]cc(F)c2cc1 + [H] (hydrogen atom), 114.2

### CNC(=O)NCC(N)=O

C-N: [CH3] (methyl radical) + [NH]C(=O)NCC(N)=O, 90.1
C-N: C[NH] + NC(=O)CN[C]=O, 95.3
C-N: CN[C]=O + [NH]CC(N)=O, 93.7
C-N: CNC([NH])=O + [CH2]C(N)=O, 89.0
C-C: [CH2]NC(=O)NC + N[C]=O, 82.9
C-N: CNC(=O)NC[C]=O + [NH2] (amino radical), 101.2
C-H: [CH2]NC(=O)NCC(N)=O + [H] (hydrogen atom), 94.0
N-H: C[N]C(=O)NCC(N)=O + [H] (hydrogen atom), 101.8
N-H: CNC(=O)[N]CC(N)=O + [H] (hydrogen atom), 102.0
C-H: CNC(=O)N[CH]C(N)=O + [H] (hydrogen atom), 84.3
N-H: CNC(=O)NCC([NH])=O + [H] (hydrogen atom), 114.1

### CS(=O)(=O)COC(=O)CN

C-S: [CH3] (methyl radical) + NCC(=O)OC[S](=O)=O, 71.6
C-S: C[S](=O)=O + [CH2]OC(=O)CN, 66.8
C-O: CS(=O)(=O)C[O] + NC[C]=O, 99.0
C-C: CS(=O)(=O)CO[C]=O + [CH2]N, 88.1
C-N: [CH2]C(=O)OCS(C)(=O)=O + [NH2] (amino radical), 82.3
C-H: [CH2]S(=O)(=O)COC(=O)CN + [H] (hydrogen atom), 104.4
C-H: CS(=O)(=O)[CH]OC(=O)CN + [H] (hydrogen atom), 99.7
C-H: CS(=O)(=O)COC(=O)[CH]N + [H] (hydrogen atom), 79.2
N-H: CS(=O)(=O)COC(=O)C[NH] + [H] (hydrogen atom), 101.3